**Computed bond lengths and angles (gas phase, atoms numbered as in the SMILES, hydrogens last)**

C(/C=C/Oc1ccccc1)=N/[C@H]1CO1:

| bond | length (Å) |
| --- | --- |
| C1-C2 | 1.454 |
| C2=C3 | 1.341 |
| C3-O4 | 1.352 |
| O4-C5 | 1.390 |
| C5:C6 | 1.386 |
| C6:C7 | 1.390 |
| C7:C8 | 1.391 |
| C8:C9 | 1.391 |
| C9:C10 | 1.391 |
| C1=N11 | 1.279 |
| N11-C12 | 1.418 |
| C12-C13 | 1.456 |
| C13-O14 | 1.439 |
| C10:C5 | 1.385 |
| O14-C12 | 1.434 |

| angle | value (degrees) |
| --- | --- |
| C2-C1-N11 | 129.5 |
| C1-C2-C3 | 117.7 |
| C2-C3-O4 | 127.3 |
| C3-O4-C5 | 116.7 |
| O4-C5-C6 | 119.4 |
| O4-C5-C10 | 118.8 |
| C6-C5-C10 | 121.7 |
| C5-C6-C7 | 118.9 |
| C6-C7-C8 | 120.3 |
| C7-C8-C9 | 120.0 |
| C8-C9-C10 | 120.2 |
| C9-C10-C5 | 118.9 |
| C1-N11-C12 | 120.5 |
| N11-C12-C13 | 120.5 |

C(/C=C/c1ccccc1)=N/c1ccco1:

| bond | length (Å) |
| --- | --- |
| C1-C2 | 1.451 |
| C2=C3 | 1.348 |
| C3-C4 | 1.460 |
| C4:C5 | 1.398 |
| C5:C6 | 1.390 |
| C6:C7 | 1.389 |
| C7:C8 | 1.394 |
| C8:C9 | 1.386 |
| C1=N10 | 1.288 |
| N10-C11 | 1.363 |
| C11:C12 | 1.366 |
| C12:C13 | 1.425 |
| C13:C14 | 1.356 |
| C14:O15 | 1.359 |
| C9:C4 | 1.401 |
| O15:C11 | 1.377 |

| angle | value (degrees) |
| --- | --- |
| C2-C1-N10 | 130.8 |
| C1-C2-C3 | 119.3 |
| C2-C3-C4 | 126.8 |
| C3-C4-C5 | 118.8 |
| C3-C4-C9 | 122.8 |
| C5-C4-C9 | 118.4 |
| C4-C5-C6 | 121.0 |
| C5-C6-C7 | 119.9 |
| C6-C7-C8 | 119.6 |
| C7-C8-C9 | 120.4 |
| C8-C9-C4 | 120.6 |
| C1-N10-C11 | 125.9 |
| N10-C11-C12 | 127.2 |
| N10-C11-O15 | 123.4 |

C(=C\c1ccccc1)/C=N/c1ccco1:

| bond | length (Å) |
| --- | --- |
| C1=C2 | 1.347 |
| C2-C3 | 1.461 |
| C3:C4 | 1.398 |
| C4:C5 | 1.390 |
| C5:C6 | 1.389 |
| C6:C7 | 1.394 |
| C7:C8 | 1.386 |
| C1-C9 | 1.442 |
| C9=N10 | 1.288 |
| N10-C11 | 1.368 |
| C11:C12 | 1.363 |
| C12:C13 | 1.428 |
| C13:C14 | 1.356 |
| C14:O15 | 1.360 |
| C8:C3 | 1.401 |
| O15:C11 | 1.371 |

| angle | value (degrees) |
| --- | --- |
| C2-C1-C9 | 121.4 |
| C1-C2-C3 | 126.9 |
| C2-C3-C4 | 118.7 |
| C2-C3-C8 | 122.9 |
| C4-C3-C8 | 118.4 |
| C3-C4-C5 | 121.1 |
| C4-C5-C6 | 120.0 |
| C5-C6-C7 | 119.6 |
| C6-C7-C8 | 120.4 |
| C7-C8-C3 | 120.6 |
| C1-C9-N10 | 120.5 |
| C9-N10-C11 | 119.5 |
| N10-C11-C12 | 129.1 |
| N10-C11-O15 | 120.9 |

C(=C\c1ccco1)/C=N/c1ccco1:

| bond | length (Å) |
| --- | --- |
| C1=C2 | 1.348 |
| C2-C3 | 1.435 |
| C3:C4 | 1.366 |
| C4:C5 | 1.427 |
| C5:C6 | 1.357 |
| C6:O7 | 1.357 |
| C1-C8 | 1.440 |
| C8=N9 | 1.289 |
| N9-C10 | 1.368 |
| C10:C11 | 1.363 |
| C11:C12 | 1.427 |
| C12:C13 | 1.356 |
| C13:O14 | 1.360 |
| O7:C3 | 1.364 |
| O14:C10 | 1.371 |

| angle | value (degrees) |
| --- | --- |
| C2-C1-C8 | 121.4 |
| C1-C2-C3 | 125.1 |
| C2-C3-C4 | 131.7 |
| C2-C3-O7 | 118.5 |
| C4-C3-O7 | 109.8 |
| C3-C4-C5 | 106.5 |
| C4-C5-C6 | 105.9 |
| C5-C6-O7 | 110.9 |
| C6-O7-C3 | 106.9 |
| C1-C8-N9 | 120.5 |
| C8-N9-C10 | 119.5 |
| N9-C10-C11 | 129.1 |
| N9-C10-O14 | 120.9 |
| C11-C10-O14 | 109.9 |